Electron affinities of radicals (computed, isolated molecules, 298.15 K, machine-learned potential, ±0.5 kcal/mol)

| radical | anion | electron affinity (kcal/mol) |
| --- | --- | --- |
| [CH2]C(=O)CCC(C)=S | [CH2-]C(=O)CCC(C)=S | 51.3 |
| CC(=O)[CH]CC(C)=S | CC(=O)[CH-]CC(C)=S | 53.8 |